Reaction enthalpies from bond strengths, calculated (gas phase, 298.15 K, bond dissociation enthalpies in kJ/mol, ±2 kJ/mol):

CC(=O)OCOCC(N)=O + water, O → methanol, CO + NC(=O)COCOC=O
Broken: C-C in CC(=O)OCOCC(N)=O 395.2, O-H in water, O 496.4
Formed: C-O in methanol, CO 384.1, C-H in NC(=O)COCOC=O 412.5
ΔH = 891.6 - 796.6 = 95.0 kJ/mol